**Enthalpies of isomers (computed, gas phase, 298.15 K)**

**C5H13N3O2 (±0.5 kcal/mol)**

{"isomer": "NCCOC(=O)[C@H](N)CN", "relative_enthalpy_kcal_per_mol": 8.1}
{"isomer": "CO[C@H](N)C(=O)NCCN", "relative_enthalpy_kcal_per_mol": 10.7}
{"isomer": "NCCNC(=O)[C@H](N)CO", "relative_enthalpy_kcal_per_mol": 0.7}
{"isomer": "CN(C)N(C(=O)O)N(C)C", "relative_enthalpy_kcal_per_mol": 44.7}
{"isomer": "CN(C)NC(=O)NCCO", "relative_enthalpy_kcal_per_mol": 21.4}
{"isomer": "CN(C)[C@H](NCN)C(=O)O", "relative_enthalpy_kcal_per_mol": 13.8}
{"isomer": "NC[C@H](N)C(=O)NCCO", "relative_enthalpy_kcal_per_mol": 0.0}
{"isomer": "COCNC(=O)NN(C)C", "relative_enthalpy_kcal_per_mol": 29.9}
{"isomer": "CN(C)COC(=O)C(N)N", "relative_enthalpy_kcal_per_mol": 13.0}
{"isomer": "CN(C)[C@H](N)C(=O)OCN", "relative_enthalpy_kcal_per_mol": 12.6}

**C8H6ClFO (±0.5 kcal/mol)**

{"isomer": "Fc1ccc([C@H]2O[C@@H]2Cl)cc1", "relative_enthalpy_kcal_per_mol": 37.4}
{"isomer": "O=C(CF)c1cccc(Cl)c1", "relative_enthalpy_kcal_per_mol": 17.1}
{"isomer": "F[C@H]1O[C@@H]1c1ccc(Cl)cc1", "relative_enthalpy_kcal_per_mol": 34.4}
{"isomer": "O=C(Cl)Cc1ccc(F)cc1", "relative_enthalpy_kcal_per_mol": 6.9}
{"isomer": "O=C(F)Cc1ccc(Cl)cc1", "relative_enthalpy_kcal_per_mol": 0.0}

**C10H9NO3 (±0.2 kcal/mol)**

{"isomer": "C=Cc1cccc(C(=O)O)c1/C=N/O", "relative_enthalpy_kcal_per_mol": 0.0}
{"isomer": "C=Cc1cccc(C(=O)O)c1/C=N\\O", "relative_enthalpy_kcal_per_mol": 0.4}

**C11H16OSi (±0.2 kcal/mol)**

{"isomer": "C=C[C@H]([SiH3])C[C@@H](C=C)c1ccco1", "relative_enthalpy_kcal_per_mol": 0.0}
{"isomer": "C=C[C@H]([SiH3])C[C@H](C=C)c1ccco1", "relative_enthalpy_kcal_per_mol": 0.3}

**C13H22F2 (±0.2 kcal/mol)**

{"isomer": "FC(F)[C@]12CCCCCC[C@@H]1CCCC2", "relative_enthalpy_kcal_per_mol": 0.0}
{"isomer": "FC(F)[C@]12CCCCCC[C@H]1CCCC2", "relative_enthalpy_kcal_per_mol": 0.2}

**C7H4F3N3O (±0.6 kcal/mol)**

{"isomer": "FC(F)(F)Oc1cccc2nn[nH]c12", "relative_enthalpy_kcal_per_mol": 6.6}
{"isomer": "FC(F)(F)Oc1cc2n[nH]cc2cn1", "relative_enthalpy_kcal_per_mol": 0.0}
{"isomer": "Oc1c2ccnnc2cn1C(F)(F)F", "relative_enthalpy_kcal_per_mol": 30.7}
{"isomer": "C#CNc1cc(OC(F)(F)F)cnn1", "relative_enthalpy_kcal_per_mol": 56.0}

**C12H23N (±0.2 kcal/mol)**

{"isomer": "CN(C)[C@H]1C=CCC[C@H]1C(C)(C)C", "relative_enthalpy_kcal_per_mol": 1.0}
{"isomer": "CN(C)[C@H]1C=CCC[C@@H]1C(C)(C)C", "relative_enthalpy_kcal_per_mol": 0.0}

**C6H10O2 (±0.4 kcal/mol)**

{"isomer": "O=CCOCC1CC1", "relative_enthalpy_kcal_per_mol": 23.7}
{"isomer": "C=C[C@H](C=O)COC", "relative_enthalpy_kcal_per_mol": 18.0}
{"isomer": "C=CCCC(=O)CO", "relative_enthalpy_kcal_per_mol": 0.0}